Isomers (computed, isolated molecules, 298.15 K, machine-learned potential, ±0.2 kcal/mol)

C12H16FN:

isomer	relative enthalpy (kcal/mol)
CCCN(C)/C=C/c1ccc(F)cc1	0.0
CCCN(C)/C=C\c1ccc(F)cc1	3.9

C6H8F2O2:

isomer	relative enthalpy (kcal/mol)
O=C(O)CC/C=C/C(F)F	0.0
O=C(O)CC/C=C\C(F)F	1.5

C9H16OS:

isomer	relative enthalpy (kcal/mol)
OCC[C@H]1CS[C@@H]2CCC[C@H]12	0.0
OCC[C@H]1CS[C@H]2CCC[C@@H]12	0.9
OCC[C@H]1CS[C@H]2CCC[C@H]12	7.1
OCC[C@H]1CS[C@@H]2CCC[C@@H]12	8.1

C12H17N:

isomer	relative enthalpy (kcal/mol)
CN(C)C/C=C/Cc1ccccc1	0.0
CN(C)C/C=C\Cc1ccccc1	1.4

C5H6Cl2O:

isomer	relative enthalpy (kcal/mol)
O=C[C@H](Cl)/C=C/CCl	0.0
O=C[C@H](Cl)/C=C\CCl	1.4

C6H11NO3:

isomer	relative enthalpy (kcal/mol)
NC(=O)/C=C/OCCCO	0.0
NC(=O)/C=C\OCCCO	0.4

C11H16ClN3O6:

isomer	relative enthalpy (kcal/mol)
N[C@H]1[C@H](Cl)[C@]2(C(=O)CO)C[C@@H]([N+](=O)[O-])C[C@]12CC[N+](=O)[O-]	0.0
N[C@H]1[C@H](Cl)[C@@]2(C(=O)CO)C[C@H]([N+](=O)[O-])C[C@@]12CC[N+](=O)[O-]	1.7
N[C@H]1[C@H](Cl)[C@@]2(C(=O)CO)C[C@@H]([N+](=O)[O-])C[C@@]12CC[N+](=O)[O-]	3.2
N[C@H]1[C@H](Cl)[C@@]2(C(=O)CO)C[C@H]([N+](=O)[O-])C[C@]12CC[N+](=O)[O-]	33.6

C12H21ClN2O2:

isomer	relative enthalpy (kcal/mol)
NC(=O)[C@]1(Cl)CCC[C@]2(CCO)NCC[C@@H]2C1	0.0
NC(=O)[C@]1(Cl)CCC[C@@]2(CCO)NCC[C@@H]2C1	0.9
NC(=O)[C@]1(Cl)CCC[C@]2(CCO)NCC[C@H]2C1	1.1
NC(=O)[C@]1(Cl)CCC[C@@]2(CCO)NCC[C@H]2C1	2.4